Calculated positions (Å), a relaxed molecule. Atoms in the order of the SMILES, hydrogens last

## O=[N+]([O-])c1ccc(CC(=S)S)cc1

atom x y z
O1 2.500 -0.817 -3.371
N2 2.539 0.055 -2.516
O3 3.448 0.863 -2.385
C4 1.414 0.140 -1.579
C5 1.415 1.143 -0.624
C6 0.341 1.219 0.254
C7 -0.711 0.310 0.174
C8 -1.868 0.382 1.142
C9 -1.729 -0.682 2.215
S10 -2.430 -2.142 2.115
S11 -0.693 -0.154 3.512
C12 -0.679 -0.692 -0.797
C13 0.384 -0.784 -1.684
H14 2.236 1.841 -0.580
H15 0.323 1.997 1.007
H16 -1.899 1.371 1.602
H17 -2.807 0.208 0.621
H18 -0.718 -1.307 4.190
H19 -1.490 -1.405 -0.854
H20 0.426 -1.546 -2.444